## Geometry, calculated (gas phase, Å, at the energy minimum)

30
C13H14O3
H -1.60 -1.29 -1.91
C 0.91 1.85 3.22
H 1.62 -2.93 -5.00
O 1.99 1.36 3.40
O -0.97 -1.47 -4.48
C 0.01 -2.60 -2.61
H 2.18 3.57 4.73
C -0.57 -1.55 -1.73
C -0.37 0.11 0.14
H -0.46 -3.57 -2.41
H 0.69 3.93 5.66
H 1.07 -2.74 -2.43
H -2.24 0.46 -0.87
H 1.40 0.06 1.37
H 0.50 -4.25 -4.74
C 0.57 -3.21 -5.04
O 0.39 2.80 4.02
C -0.21 -2.33 -4.09
H 1.44 2.31 5.74
C 1.24 3.17 5.11
C -1.61 0.73 -0.03
H -3.01 2.18 0.71
C 0.13 -0.93 -0.77
H 0.20 -3.08 -6.05
H -1.58 2.85 2.62
H 1.16 -1.22 -0.61
C 0.43 0.51 1.21
C -2.04 1.71 0.85
C -0.00 1.49 2.10
C -1.25 2.09 1.93
SMILES: COC(=O)c1cccc(/C=C/CC(C)=O)c1

37
C15H21N
C 0.48 -0.64 0.63
C -0.19 4.01 -0.24
H -1.01 -2.50 -0.79
H -1.72 5.01 0.87
H 3.00 -2.97 -1.32
H -1.07 -0.22 -1.68
H -2.55 0.96 -0.27
H 0.16 0.68 -2.57
C 0.90 -0.27 -0.80
H 1.36 -1.79 2.32
C -1.43 4.10 0.38
C -1.89 1.82 -0.27
H 1.16 2.77 -1.37
H -0.92 -1.57 2.84
H 0.51 0.29 1.20
N -0.92 -1.08 0.75
C 0.19 2.83 -0.88
C 1.48 -1.45 -1.58
C 2.46 -2.20 0.59
H -2.25 -2.65 0.45
C -1.41 -0.91 2.11
H -1.27 0.12 2.42
H -3.25 3.06 0.84
H -2.48 -1.13 2.13
H -0.60 -3.20 0.78
H 1.76 -1.11 -2.59
H 0.74 -2.23 -1.71
C -2.28 3.00 0.36
H 1.73 0.44 -0.68
C 2.71 -2.01 -0.87
C -0.65 1.72 -0.90
H 3.56 -1.34 -1.01
C -1.19 -2.43 0.28
H 0.48 4.86 -0.24
C -0.21 0.45 -1.57
H 3.14 -2.84 1.14
C 1.47 -1.59 1.26
SMILES: CN(C)[C@H]1C=CCC[C@H]1Cc1ccccc1

37
C15H21N
H 0.80 -1.10 -1.77
H -2.08 1.08 -2.50
C 0.08 2.09 -0.58
C -3.91 -1.31 -0.95
C 0.78 0.73 -0.64
C -1.54 -1.76 -0.75
H -4.42 0.46 -2.04
C -1.24 -0.60 -1.47
H 0.07 -2.10 1.99
H -0.04 2.49 -1.58
H -4.93 -1.59 -0.75
H -0.73 -2.38 -0.40
H 1.74 3.42 -0.25
C -2.30 0.19 -1.93
C 0.86 3.06 0.29
C 1.23 1.10 1.79
C 2.94 -1.02 0.69
H 1.48 -1.52 2.90
C 0.76 0.11 0.75
H 1.54 0.71 2.75
C 1.15 -1.96 1.95
H 1.82 0.92 -0.92
H 1.66 3.07 2.37
C -3.62 -0.16 -1.67
C 0.19 -0.20 -1.71
H -3.08 -3.01 0.07
H 3.38 -0.50 1.54
C 1.29 2.42 1.58
H 3.20 -0.48 -0.22
C -2.86 -2.11 -0.49
H 3.38 -2.01 0.63
H 0.26 0.31 -2.68
N 1.49 -1.17 0.79
H -0.93 1.95 -0.16
H 0.26 3.95 0.51
H -0.28 -0.16 0.98
H 1.61 -2.94 1.87
SMILES: CN(C)[C@H]1C=CCC[C@@H]1Cc1ccccc1

23
C8H12BNO
H -0.84 -0.55 2.23
C -2.01 -0.55 0.16
C -2.00 -2.23 -1.45
N 2.03 3.06 0.09
B -0.74 -0.76 1.05
H 0.19 0.77 -1.57
C 1.18 0.38 0.30
C 0.68 -1.04 0.44
H 1.34 -1.60 1.10
O -1.87 -0.85 -1.22
H -2.88 -1.07 0.58
H -3.00 -2.58 -1.19
C 1.96 0.98 1.29
H 0.64 -1.51 -0.54
C 2.36 2.30 1.14
H 2.98 2.77 1.89
H 1.00 3.11 -1.69
C 0.82 1.17 -0.78
H -1.27 -2.81 -0.88
C 1.27 2.49 -0.84
H 2.27 0.42 2.17
H -2.26 0.52 0.23
H -1.83 -2.41 -2.51
SMILES: COCBCc1ccncc1

24
C7H11NO5
C -2.45 0.92 0.69
H 0.81 -1.12 -4.21
C 0.33 -0.65 -2.20
O -3.35 1.41 0.05
H -1.84 -0.47 2.09
O 0.54 -1.73 -1.72
C 0.40 -0.29 -3.65
H -0.59 1.58 1.49
C -0.16 0.21 -0.08
H 1.00 0.60 -3.79
H -0.61 -0.07 -4.00
H -0.95 2.21 -0.13
O 0.32 -0.77 2.29
H -0.59 -0.77 0.09
H 3.25 0.40 1.87
N -2.63 -0.05 1.62
H -3.55 -0.42 1.75
H 3.17 -1.31 1.49
C 2.71 -0.52 2.07
O 1.17 0.20 0.45
C -0.99 1.33 0.52
H 2.75 -0.77 3.12
O -0.03 0.44 -1.46
C 1.28 -0.39 1.65
SMILES: CC(=O)OC(CC(N)=O)OC(C)=O

31
C9H14N4O4
N 0.30 1.00 0.61
O 3.43 -2.50 -2.27
H -0.02 -2.05 1.52
C 1.22 -0.99 -0.50
H -3.75 1.11 0.68
C 0.46 0.22 -0.48
O -2.87 1.55 -1.09
H 1.45 -2.84 2.14
C -0.48 2.24 0.52
H -2.34 0.13 0.32
O 1.79 -1.55 0.61
C -1.89 2.10 1.07
C -2.75 1.14 0.26
H -2.35 3.09 1.06
N -0.15 0.60 -1.62
H -0.51 2.56 -0.52
H -0.41 0.27 -3.63
C 0.10 -0.08 -2.74
C 1.42 -1.53 -1.74
N 0.91 -1.12 -2.89
C 0.97 0.75 1.88
H 2.04 0.63 1.74
C 0.93 -2.51 1.24
H 0.75 -3.35 0.58
H -2.02 1.36 -1.51
O 1.85 -3.78 -1.50
N 2.31 -2.70 -1.84
H 0.58 -0.12 2.39
H 0.07 3.00 1.08
H -1.85 1.76 2.11
H 0.79 1.62 2.51
SMILES: COc1c(N(C)CCCO)ncnc1[N+](=O)[O-]